**Geometry, calculated (gas phase, Å, at the energy minimum)**

CCO[C@@]1(C(C)=O)CC[C@H](CC(=O)[C@@H]2CCCCN2)C1, C16H27NO3

Rotational constants (GHz): 0.685, 0.140, 0.130

47
CCO[C@@]1(C(C)=O)CC[C@H](CC(=O)[C@@H]2CCCCN2)C1
H 1.872 1.610 2.017
H 2.382 -2.497 -0.365
C -3.293 -1.352 -0.835
C 3.070 2.087 -2.685
H -2.664 -2.096 -1.325
H 3.886 1.072 3.410
H -5.726 0.017 -0.480
H -2.723 -1.986 1.120
H -3.270 -0.438 -1.433
H 0.909 1.454 0.049
C -4.966 -0.606 1.415
H 3.839 2.599 -3.256
H 4.814 2.274 2.504
H 4.219 -0.962 -0.388
H 2.791 1.156 -3.175
C 2.144 -1.554 -0.854
H -0.614 -1.002 -1.349
H 2.850 2.771 1.097
H 1.327 -0.795 0.992
H -4.942 -1.523 2.024
H 3.713 -0.577 -2.027
H -4.706 -2.846 -0.225
H -6.596 -1.350 0.218
H -0.418 -2.270 -0.169
H -3.205 0.290 2.029
C -1.329 -0.517 0.595
H -5.552 0.136 1.955
O 3.386 0.781 0.879
C 2.885 1.847 1.678
N -3.635 -0.067 1.186
C -5.606 -0.918 0.071
C -2.759 -1.029 0.559
H -5.140 -2.038 -1.722
C 1.406 0.687 -0.539
C 3.376 -0.635 -0.993
C 3.819 2.004 2.852
C 1.107 -0.736 -0.075
C 3.567 1.877 -1.272
H 2.182 2.720 -2.649
C -0.320 -1.188 -0.311
H 1.742 -1.793 -1.842
H 1.089 0.796 -1.581
O 4.432 2.585 -0.808
O -1.011 0.359 1.372
C 2.937 0.746 -0.457
H 3.454 2.782 3.522
C -4.725 -1.873 -0.727

CCO[C@@]1(C(C)=O)CCCCC[C@H]1Nc1ccccn1, C16H24N2O2

Rotational constants (GHz): 0.489, 0.240, 0.206

44
CCO[C@@]1(C(C)=O)CCCCC[C@H]1Nc1ccccn1
C 0.470 -1.211 -1.005
H -4.213 -0.736 -3.081
H 2.114 1.009 2.898
H 3.027 -0.023 -3.013
H 2.791 -0.865 4.402
C -4.524 -1.688 0.134
C -4.896 -1.509 -1.191
O 1.157 -0.278 1.580
H -1.157 -0.685 1.321
H 3.163 -0.153 2.058
H -5.858 -1.847 -1.544
H -5.197 -2.173 0.830
H 2.703 1.741 0.787
H 3.111 -0.524 -0.398
C 2.186 -0.013 2.531
H -2.032 -0.009 -2.184
H -0.113 3.153 -0.411
H -1.616 2.418 0.146
H 1.755 -1.900 -2.552
H -0.901 3.748 1.071
H 1.039 -0.824 4.146
C 0.835 0.730 0.644
H 3.874 0.904 -1.059
H -0.390 0.772 -1.112
C 0.045 1.865 1.340
H 2.032 -2.015 3.294
C -2.758 -0.480 -1.537
C 1.239 -0.971 -2.302
H 1.098 -1.709 -0.268
N -1.325 -0.262 0.420
O 0.003 1.941 2.546
C 2.078 1.342 -0.013
C 2.000 -0.992 3.664
N -3.355 -1.301 0.643
C 2.907 0.421 -0.906
C 2.256 0.176 -2.268
C -2.486 -0.694 -0.175
C -0.126 0.039 -0.345
H 0.532 -0.791 -3.115
C -0.678 2.869 0.473
H 1.771 2.203 -0.609
H 1.774 1.106 -2.582
H -0.353 -1.894 -1.221
C -3.980 -0.892 -2.037

CCO[C@@]1(C(C)C)C[C@H](N[C@@H]2CNCCCS2)CC[C@@H]1C#N, C17H31N3OS

Rotational constants (GHz): 0.425, 0.155, 0.139

53
CCO[C@@]1(C(C)C)C[C@H](N[C@@H]2CNCCCS2)CC[C@@H]1C#N
H 1.864 0.344 -6.101
H -3.407 0.163 -0.025
H -0.786 0.268 4.854
H 0.831 -3.214 1.060
C -0.141 0.353 -2.324
O -0.141 -1.081 2.270
H 1.269 -3.189 2.774
H 2.508 -2.926 1.539
S 1.037 -1.069 -2.231
H 0.375 1.570 5.070
H -2.294 -2.120 1.687
C 1.204 -1.252 1.849
C -0.758 0.617 0.614
H -3.218 -1.511 -0.536
C -2.228 -0.148 2.496
H 1.375 2.743 3.205
N -1.394 0.063 -1.685
H 0.265 0.827 0.305
H 3.547 0.594 -4.442
H 0.357 1.169 -1.792
C -2.801 -0.736 0.112
H -1.114 1.656 -3.674
C -1.372 -0.427 -0.309
C 1.043 2.010 2.470
H -2.199 -0.548 3.509
C 2.788 -0.169 -4.244
H -0.778 -1.346 -0.222
C 2.544 -0.207 -2.740
H 0.828 2.548 1.549
H -0.973 2.046 3.093
H -0.987 0.003 -4.257
H -1.317 1.553 0.516
H -3.882 -1.377 1.867
H 3.372 -0.701 -2.234
H -1.930 -0.575 -2.262
H 1.886 -0.768 2.553
H 0.895 0.021 4.404
C 1.541 0.115 -5.083
H 2.479 0.802 -2.330
N -3.748 1.989 2.512
C -0.769 0.188 2.083
N 0.667 1.177 -4.614
C -0.436 0.804 -3.757
H 3.209 -1.120 -4.575
H 1.364 -0.817 0.860
H 0.936 -0.790 -5.140
H 1.173 1.977 -4.263
C -0.192 1.286 3.012
C 1.468 -2.738 1.804
H 1.876 1.334 2.283
C 0.086 0.750 4.414
C -2.853 -1.194 1.561
C -3.068 1.053 2.519

CCO[C@@]1([C@@H](C)c2ncc(OC)[nH]2)C[C@@H]2CCCC[C@@H]21, C16H26N2O2

Rotational constants (GHz): 0.434, 0.255, 0.207

46
CCO[C@@]1([C@@H](C)c2ncc(OC)[nH]2)C[C@@H]2CCCC[C@@H]21
C -0.363 -0.546 0.836
H -2.556 3.993 1.630
C 0.786 -2.149 2.247
H 4.505 0.266 -4.260
C -0.616 1.155 2.112
H -2.358 -0.025 1.521
H 2.129 -3.642 3.009
H 3.180 -0.727 -4.917
H 0.031 -2.858 1.894
C -1.345 2.435 2.486
H 0.945 1.218 0.496
C -2.180 3.009 1.346
H -3.055 2.380 1.158
H 2.895 -2.093 2.638
H 0.481 -1.809 3.240
H -1.460 -0.842 2.812
C -1.351 3.091 0.068
H 2.890 0.980 -4.500
H 0.221 0.998 2.792
C -0.107 0.976 0.652
C -2.244 -1.550 -0.673
H 1.944 -0.944 -0.608
N 1.404 -0.910 -1.457
H -2.640 -0.613 -1.053
H -2.813 -1.848 0.206
H -0.451 3.685 0.252
H -1.913 3.594 -0.720
H 2.431 -3.184 1.328
C 0.052 -1.111 -1.542
H 0.658 -0.364 -4.565
C -0.761 -1.465 -0.336
H -1.902 1.139 -0.550
C -1.370 -0.181 1.952
C 0.728 -0.573 -3.514
C 3.438 0.077 -4.226
H -2.393 -2.295 -1.452
H -0.599 3.184 2.767
H -1.962 2.263 3.372
H -0.457 1.699 -1.348
H -0.460 -2.472 -0.026
C 1.831 -0.561 -2.707
N -0.385 -0.923 -2.760
O 3.138 -0.299 -2.892
C -0.973 1.685 -0.387
C 2.144 -2.808 2.309
O 0.881 -1.039 1.369

CCO[C@@]1(C(F)(F)F)CS[C@@H]2SCCC[C@@H]2C1, C11H17F3OS2

Rotational constants (GHz): 0.586, 0.283, 0.255

34
CCO[C@@]1(C(F)(F)F)CS[C@@H]2SCCC[C@@H]2C1
C 0.683 -1.514 -0.998
H 0.602 -0.844 -4.631
C -0.407 0.725 -0.457
H -0.853 0.608 -3.250
H -1.145 -1.276 3.626
H -1.531 0.359 4.176
F 1.356 2.795 2.034
H -1.814 -0.629 -4.040
H 0.466 -2.580 -1.098
H -1.379 1.197 -0.306
H 0.080 1.213 -1.301
C -0.727 -0.361 4.039
C 0.582 2.489 0.982
H 0.754 1.114 3.522
F 1.147 3.059 -0.091
H 0.016 -2.273 -3.781
H -2.522 -0.428 -1.701
C -1.051 -0.464 -3.276
C 0.329 0.196 3.115
H 1.129 -0.534 2.976
H 2.446 0.550 1.515
H -1.831 -2.009 -2.012
O -0.319 0.450 1.869
C -0.624 -0.756 -0.754
H -0.289 -0.585 5.011
C 0.214 -1.204 -3.679
S 1.803 -1.420 0.412
F -0.595 3.080 1.175
H -1.078 -1.207 0.131
C 0.432 0.968 0.797
C -1.588 -0.945 -1.931
S 1.565 -0.979 -2.493
H 2.318 0.838 -0.218
C 1.831 0.369 0.635

CCO[C@@]1(C(F)(F)F)CS[C@H]2SCCC[C@H]2C1, C11H17F3OS2

Rotational constants (GHz): 0.570, 0.304, 0.264

34
CCO[C@@]1(C(F)(F)F)CS[C@H]2SCCC[C@H]2C1
C 1.503 1.441 -2.027
F 2.658 -1.971 1.256
H 2.219 0.212 0.321
C 1.545 -1.554 1.883
S -1.609 1.240 -1.294
H 2.537 1.580 -1.703
H 1.530 1.300 -3.111
H -0.824 2.416 -3.233
C 1.147 0.171 0.126
H -3.087 0.129 1.839
H 1.037 -2.493 -0.590
C -2.664 -0.446 2.660
S -1.134 -1.675 -1.260
F 1.908 -0.622 2.761
C 0.513 -1.016 0.879
H -2.279 0.244 3.407
H 1.544 -0.674 -1.802
H -1.313 3.489 -1.922
H -3.452 -1.046 3.113
H -1.132 -1.932 2.961
H -1.953 -2.017 1.388
O -0.578 -0.475 1.584
H -0.518 -0.108 -2.920
H 0.699 1.064 0.556
F 1.083 -2.601 2.580
C 0.698 2.702 -1.720
H 1.159 3.544 -2.242
H 0.733 2.931 -0.654
C 0.959 0.155 -1.390
C -1.561 -1.342 2.151
C -0.485 -0.079 -1.829
C 0.142 -2.150 -0.075
C -0.755 2.584 -2.156
H -0.270 -3.002 0.464